Bonds broken and formed, calculated (isolated molecules, 298.15 K, bond dissociation enthalpies in kJ/mol, ±2 kJ/mol)

O=C(O)CC(=O)C(O)CC(=O)O + bromine (BrBr) → O=C(O)CC(=O)C(O)CBr + O=C(O)Br: ΔH 4.6 kJ/mol
  broken: C-C in O=C(O)CC(=O)C(O)CC(=O)O 399.1, Br-Br in bromine (BrBr) 192.5
  formed: C-Br in O=C(O)CC(=O)C(O)CBr 299.3, C-Br in O=C(O)Br 287.7

O=C(O)CC(=O)C(O)Cl + methane (C) → CCC(=O)C(O)Cl + formic acid (O=CO): ΔH 26.5 kJ/mol
  broken: C-C in O=C(O)CC(=O)C(O)Cl 353.7, C-H in methane (C) 438.0
  formed: C-C in CCC(=O)C(O)Cl 353.6, C-H in formic acid (O=CO) 411.6

O=CC(O)C(=O)CF + chloromethane (CCl) → CCF + O=CC(O)C(=O)Cl: ΔH -32.9 kJ/mol
  broken: C-C in O=CC(O)C(=O)CF 351.4, C-Cl in chloromethane (CCl) 349.7
  formed: C-C in CCF 388.2, C-Cl in O=CC(O)C(=O)Cl 345.8

C=C(C)C(O)C(O)C=O + hydrogen peroxide (OO) → O=CC(O)C(O)O + C=C(C)O: ΔH -265.3 kJ/mol
  broken: C-C in C=C(C)C(O)C(O)C=O 392.0, O-O in hydrogen peroxide (OO) 209.5
  formed: C-O in O=CC(O)C(O)O 408.0, C-O in C=C(C)O 458.8